Conformers of N#Cc1ccc([C@@H](O)C(=O)CBr)cc1 (computed, isolated molecules, atoms numbered as in the SMILES, hydrogens last, from a machine-learned potential, ±0.4 kJ/mol)

{"conformer": "1", "shape": "C5-C6-C7-O8 -37°; C6-C7-O8-H18 125°; C6-C7-C9-O10 -122°; C7-C9-C11-Br12 64°; hydrogen bond O8-H···O10 1.98 Å", "energy_above_the_lowest_kj_per_mol": 0.00}
{"conformer": "2", "shape": "C5-C6-C7-O8 -40°; C6-C7-O8-H18 130°; C6-C7-C9-O10 -127°; C7-C9-C11-Br12 -97°; hydrogen bond O8-H···O10 1.98 Å", "energy_above_the_lowest_kj_per_mol": 6.02}